**Calculated bonds broken and formed (gas phase, 298.15 K, bond dissociation enthalpies in kJ/mol, ±3 kJ/mol)**

O=S(=O)(NCS)c1cccc(CO)c1 + chloromethane, CCl → methanethiol, CS + O=S(=O)(NCCl)c1cccc(CO)c1; broken S-C in O=S(=O)(NCS)c1cccc(CO)c1 291, C-Cl in chloromethane, CCl 350; formed S-C in methanethiol, CS 311, C-Cl in O=S(=O)(NCCl)c1cccc(CO)c1 336; ΔH 641 - 647 = -6 kJ/mol